Acidities, computed (gas phase, 298.15 K, ±1.9 kJ/mol)

NC(CCl)CCO

ion formed: atom | deprotonation enthalpy (kJ/mol)
NC(CCl)CC[O-]: O | 1534
[NH-]C(CCl)CCO: N | 1559

NC(CCl)Cc1ccccc1

[NH-]C(CCl)Cc1ccccc1: N | 1582

NC(CF)CC(=O)O

NC(CF)CC(=O)[O-]: O | 1414
NC([CH-]C(=O)O)CF: C | 1503

NC(CF)CC1CC1

[NH-]C(CF)CC1CC1: N | 1615

NC(CF)Cc1ccccc1

[NH-]C(CF)Cc1ccccc1: N | 1601

NC(CO)C(F)(F)F

NC(C[O-])C(F)(F)F: O | 1523
[NH-]C(CO)C(F)(F)F: N | 1550

NC(CO)Cc1ccccc1

NC(C[O-])Cc1ccccc1: O | 1539
[NH-]C(CO)Cc1ccccc1: N | 1580